## Electron affinities of radicals (calculated, gas phase, 298.15 K, from a machine-learned potential, ±0.5 kcal/mol)

radical: anion; electron affinity (kcal/mol)
CC(O)[CH]S(C)(=O)=O: CC(O)[CH-]S(C)(=O)=O; 54.3
[CH2]S(=O)(=O)CC(C)O: [CH2-]S(=O)(=O)CC(C)O; 58.8
CC([O])CS(C)(=O)=O: CC([O-])CS(C)(=O)=O; 65.5